Computed isomers (isolated molecules, 298.15 K):

C9H20N2O (±2 kJ/mol)

isomer,ΔH relative to the lowest isomer listed (kJ/mol)
CCO[C@@H]1CCCC[C@H]1C(N)N,0
CO[C@@H]1CC[C@@H](CN)CC[C@H]1N,49
CN[C@@H]1CCO[C@H](C)[C@H](CN)C1,68
COC1([C@@H](N)N(C)C)CCCC1,90
CO[C@@H]1CCNCN(C(C)C)C1,111

C4H9F2N3OS (±0.9 kJ/mol)

isomer,ΔH relative to the lowest isomer listed (kJ/mol)
N[C@@H]1NC[C@H](NOC(F)F)S1,0
N[C@@H]1NC[C@@H](NOC(F)F)S1,8

C9H9NO2 (±0.9 kJ/mol)

isomer,ΔH relative to the lowest isomer listed (kJ/mol)
C#CCC/C(=N/O)c1ccco1,0
C#CCC/C(=N\O)c1ccco1,4

C7H13NO (±0.8 kJ/mol)

isomer,ΔH relative to the lowest isomer listed (kJ/mol)
C1CN[C@@H]2COC[C@@H]2C1,0
C1CN[C@@H]2COC[C@H]2C1,7

C4H4FNO2 (±1.5 kJ/mol)

isomer,ΔH relative to the lowest isomer listed (kJ/mol)
N#CCC(=O)OCF,0
N#CCOC(=O)CF,39
O=C(O)/C=C/C=N/F,172
O=[N+]([O-])CC#CCF,439

C11H13NO2S (±1 kJ/mol)

isomer,ΔH relative to the lowest isomer listed (kJ/mol)
CSCOC(=O)/C=C/c1ccc(N)cc1,0
CSCOC(=O)/C=C\c1ccc(N)cc1,21